# Bonds broken and formed, calculated (gas phase, 298.15 K, bond dissociation enthalpies in kJ/mol, ±3 kJ/mol)

CC(=O)Oc1ccc2cc(C)oc2c1 + C -> CC + Cc1cc2ccc(OC=O)cc2o1: ΔH 42 kJ/mol
  broken: C-C in CC(=O)Oc1ccc2cc(C)oc2c1 391, C-H in C 438
  formed: C-C in CC 377, C-H in Cc1cc2ccc(OC=O)cc2o1 410

CC(=O)Oc1ccc2cc(CN)oc2c1 + C -> COc1ccc2cc(CN)oc2c1 + CC=O: ΔH 111 kJ/mol
  broken: O-C in CC(=O)Oc1ccc2cc(CN)oc2c1 302, C-H in C 438
  formed: O-C in COc1ccc2cc(CN)oc2c1 256, C-H in CC=O 373